Electron affinities of radicals, calculated (gas phase, 298.15 K, machine-learned potential, ±0.03 eV):

{"radical": "[NH]c1cccc2ccccc12", "anion": "[NH-]c1cccc2ccccc12", "electron_affinity_ev": 1.787}
{"radical": "[NH]c1ccc(-c2cccc3ccccc23)cc1", "anion": "[NH-]c1ccc(-c2cccc3ccccc23)cc1", "electron_affinity_ev": 1.934}